# Calculated bond dissociation enthalpy by substituent (gas phase, 298.15 K, ±0.018 eV)

substituent: molecule, product, bond dissociation enthalpy (eV)
- acetamido: CC(=O)NCC(=N)C1CO1, [CH2]NC(C)=O + N=[C]C1CO1, 3.669
- tert-butyl: CC(C)(C)CC(=N)C1CO1, [CH2]C(C)(C)C + N=[C]C1CO1, 3.926
- H: CC(=N)C1CO1, [CH3] + N=[C]C1CO1, 3.969
- cyanomethyl: N#CCCC(=N)C1CO1, [CH2]CC#N + N=[C]C1CO1, 4.016
- aminomethyl: N=C(CCN)C1CO1, N=[C]C1CO1 + [CH2]CN, 4.029
- hydroxymethyl: N=C(CCO)C1CO1, N=[C]C1CO1 + [CH2]CO, 4.092